# Bond dissociation enthalpies of CC(=O)Oc1cccc(C(=O)OCS)c1, calculated (isolated molecules, 298.15 K, machine-learned potential, ±3 kJ/mol)

bond  radicals formed                                        bond dissociation enthalpy (kJ/mol)
C-H   CC(=O)Oc1[c]c(C(=O)OCS)ccc1 + hydrogen atom, [H]       480.2
C-H   CC(=O)Oc1cc[c]c(C(=O)OCS)c1 + hydrogen atom, [H]       479.0
C-H   CC(=O)Oc1[c]ccc(C(=O)OCS)c1 + hydrogen atom, [H]       475.8
C-H   CC(=O)Oc1c[c]cc(C(=O)OCS)c1 + hydrogen atom, [H]       473.9
C-C   CC(=O)Oc1c[c]ccc1 + O=[C]OCS                           453.7
C-O   CC([O])=O + O=C(OCS)c1c[c]ccc1                         418.3
C-O   CC(=O)Oc1cccc([C]=O)c1 + [O]CS                         418.2
C-H   [CH2]C(=O)Oc1cccc(C(=O)OCS)c1 + hydrogen atom, [H]     411.9
C-H   CC(=O)Oc1cccc(C(=O)O[CH]S)c1 + hydrogen atom, [H]      405.3
C-C   methyl radical, [CH3] + O=[C]Oc1cccc(C(=O)OCS)c1       399.0
S-H   CC(=O)Oc1cccc(C(=O)OC[S])c1 + hydrogen atom, [H]       367.5
C-O   CC(=O)Oc1cccc(C([O])=O)c1 + [CH2]S                     349.1
C-O   acetyl radical, C[C]=O + [O]c1cccc(C(=O)OCS)c1         323.4
C-S   [CH2]OC(=O)c1cccc(OC(C)=O)c1 + sulfanyl radical, [SH]  311.0